# Computed tautomers (gas phase, 298.15 K, machine-learned potential, ±0.5 kcal/mol)

{"tautomer_a": "COC(=O)c1cc(F)cc(S)c1", "tautomer_b": "COC(=O)C1=CC(F)=CC(=S)C1", "delta_h_a_to_b_kcal_per_mol": 23.6, "delta_g_a_to_b_kcal_per_mol": 23.4}